Binding of pairs of molecules (computed, gas phase, best geometry found, against the relaxed molecules far apart, machine-learned potential, ±0.1 kcal/mol)

pair: interaction energy (kcal/mol); closest contact
N#C[C@@H]1C[C@@H]1O with Clc1ccccc1: -7.5; H···C 2.51 Å
C[NH3+] with O=CC=O: -19.3; H···O 1.81 Å